Reaction thermochemistry (calculated, gas phase, 298.15 K, ±0.6 kcal/mol)

reaction: reaction enthalpy (kcal/mol)
- C#CCNC(=S)NC + chlorine (ClCl) -> C#CCNC(=S)NCCl + hydrogen chloride (Cl): -30.1
- C#CCNC(=S)NC + chlorine (ClCl) -> C#CC(Cl)NC(=S)NC + hydrogen chloride (Cl): -27.8
- C#CCNC(=S)NCF + chlorine (ClCl) -> C#CC(Cl)NC(=S)NCF + hydrogen chloride (Cl): -25.7
- C#CCNC(=S)NCF + methane (C) -> acetylene (C#C) + CCNC(=S)NCF: 4.0
- C#CCNC(=S)NCl + hydrogen ([H][H]) -> C=CCNC(=S)NCl: -42.2
- C#CCNC(=S)NCl + chlorine (ClCl) -> C#CC(Cl)NC(=S)NCl + hydrogen chloride (Cl): -26.1
- C#CCNC(=S)NP(C)C + hydrogen ([H][H]) -> C=CCNC(=S)NP(C)C: -41.7
- C#CCNC(=S)NP(C)C + methane (C) -> propyne (C#CC) + CNC(=S)NP(C)C: 1.0
- C#CNC(=S)Nc1ccccc1 + nitric acid (O[N+](=O)[O-]) -> C#CNC(=S)Nc1ccccc1[N+](=O)[O-] + water (O): -29.4
- C#CNC(=S)Nc1ccccc1 + chlorine (ClCl) -> C#CNC(=S)Nc1ccc(Cl)cc1 + hydrogen chloride (Cl): -29.0
- C=C(C)NC(=S)NCC(C)=O + hydrogen ([H][H]) -> C=C(C)NC(=S)NCC(C)O: -13.1
- C=C(C)NC(=S)NCC(C)=O + water (O) -> CC(=O)CNC(=S)NC(C)(C)O: -15.7